**Calculated enthalpies of isomers (gas phase, 298.15 K)**

**C8H13NO (±0.2 kcal/mol)**

isomer: relative enthalpy (kcal/mol)
- C=CCC/C(=N/C)[C@@H]1CO1: 1.0
- C=CCC/C(=N\C)[C@@H]1CO1: 0.0

**C12H11N3O (±0.3 kcal/mol)**

- OCc1ccc(/N=C\c2ccncn2)cc1: 5.2
- OCc1ccc(/N=C/c2ccncn2)cc1: 0.0

**C12H11NOS (±0.2 kcal/mol)**

- CS[C@@H](C=O)/C=C\c1ccc(C#N)cc1: 0.8
- CS[C@@H](C=O)/C=C/c1ccc(C#N)cc1: 0.0

**C10H10O3 (±0.6 kcal/mol)**

- C[C@@H](C#Cc1ccco1)CC(=O)O: 41.7
- O=C(/C=C(\O)c1ccccc1)CO: 6.7
- O=C1O[C@@H](c2ccccc2)C[C@H]1O: 0.0